A relaxed molecule: computed positions (Å); atoms in no particular order

atom x y z
H1 1.738 0.233 -0.415
C2 -1.916 -0.136 -0.503
C3 -1.877 1.232 0.011
C4 -1.891 3.907 0.878
H5 0.326 -3.135 0.474
C6 -2.767 2.166 -0.534
C7 -1.126 -1.176 -0.205
H8 3.407 -3.079 0.265
H9 -3.458 1.846 -1.303
H10 3.060 -0.539 0.466
C11 2.795 -3.065 -0.639
O12 -0.139 -1.139 0.723
H13 -3.477 4.187 -0.545
C14 2.466 -0.576 -0.450
H15 -0.304 0.966 1.451
H16 1.189 -1.936 -1.499
C17 -1.002 2.991 1.430
H18 2.307 -4.035 -0.732
H19 1.385 -2.179 1.524
H20 3.463 -2.941 -1.490
H21 -1.893 4.934 1.212
C22 1.781 -1.930 -0.579
C23 -0.993 1.667 1.009
H24 3.135 -0.401 -1.291
H25 -0.310 3.307 2.199
H26 -1.269 -2.135 -0.692
C27 -2.778 3.487 -0.108
H28 -2.683 -0.347 -1.237
C29 0.833 -2.171 0.584

Bonds of each atom but hydrogen, with their lengths:
C2: C3 1.462, C7 1.340, H28 1.082
C3: C2 1.462, C6 1.401, C23 1.402
C4: C17 1.391, H21 1.080, C27 1.391
C6: C3 1.401, H9 1.082, C27 1.388
C7: C2 1.340, O12 1.355, H26 1.085
C11: H8 1.092, H18 1.090, H20 1.089, C22 1.523
O12: C7 1.355, C29 1.424
C14: H1 1.089, H10 1.092, C22 1.523, H24 1.089
C17: C4 1.391, C23 1.389, H25 1.082
C22: C11 1.523, C14 1.523, H16 1.094, C29 1.520
C23: C3 1.402, H15 1.078, C17 1.389
C27: C4 1.391, C6 1.388, H13 1.081
C29: H5 1.095, O12 1.424, H19 1.090, C22 1.520

Double bond: C2=C7
Aromatic bonds: C3:C6, C3:C23, C4:C17, C4:C27, C6:C27, C17:C23

C7=C2 Z: O12 and C3 on the same side

SMILES: CC(C)CO/C=C\c1ccccc1

Atoms in the order of the SMILES: C14, C22, C11, C29, O12, C7, C2, C3, C6, C27, C4, C17, C23